Reaction thermochemistry (computed, isolated molecules, 298.15 K, ±2 kJ/mol)

reaction                                                                           type                                             reaction enthalpy (kJ/mol)  ΔG (kJ/mol)
ON=Cc1ccsc1 + O[N+](=O)[O-] (nitric acid) ⇌ O=[N+]([O-])c1cc(C=NO)cs1 + O (water)  nitration of the aromatic ring with nitric acid  -107                        -102
ON=Cc1ccsc1 + [H][H] (hydrogen) ⇌ ONCc1ccsc1                                       hydrogenation of the C=N bond                    -47                         -12
ON=Cc1ccsc1 + ClCl (chlorine) ⇌ ON=Cc1csc(Cl)c1 + Cl (hydrogen chloride)           chlorination of the aromatic ring                -105                        -104
ON=Cc1ccsc1 + C (methane) ⇌ C=NO + Cc1ccsc1                                        exchange of groups with methane                  36                          27
ON=Cc1ccsc1 + ClCl (chlorine) ⇌ ON=Cc1cscc1Cl + Cl (hydrogen chloride)             chlorination of the aromatic ring                -111                        -108
ON=Cc1ccsc1 + O[N+](=O)[O-] (nitric acid) ⇌ O=[N+]([O-])c1sccc1C=NO + O (water)    nitration of the aromatic ring with nitric acid  -103                        -97
CC=CCOOC + [H][H] (hydrogen) ⇌ CCCCOOC                                             hydrogenation of the C=C bond                    -118                        -81
CC=CCOOC + ClCl (chlorine) ⇌ CC=CCOOCCl + Cl (hydrogen chloride)                   chlorination of a saturated carbon               -131                        -129
CC=CCOOC + BrBr (bromine) ⇌ COOCC(Br)C(C)Br                                        addition of bromine to the C=C bond              -120                        -70
CC=CCOOC + Cl (hydrogen chloride) ⇌ COOCCC(C)Cl                                    addition of hydrogen chloride to the C=C bond    -71                         -25
CC=CCOOC + ClCl (chlorine) ⇌ CC=CC(Cl)OOC + Cl (hydrogen chloride)                 chlorination of a saturated carbon               -137                        -135
CC=CCOOC + Br (hydrogen bromide) ⇌ COOCCC(C)Br                                     addition of hydrogen bromide to the C=C bond     -78                         -32
CC=CCOOC + [H][H] (hydrogen) ⇌ CC=CCO + CO (methanol)                              reduction of the peroxide with hydrogen          -282                        -297
CC=CCOOC + O (water) ⇌ COOCCC(C)O                                                  addition of water to the C=C bond                -48                         0